**Conformers (calculated, isolated molecules, atoms numbered as in the SMILES, hydrogens last, ±0.004 eV)**

O=C[C@H]1CC[C@@H](Cl)CC1

conformer	shape	relative energy (eV)
1	O1-C2-C3-C4 2°; C2 on C3 equatorial; Cl7 on C6 axial	0.000
2	O1-C2-C3-C4 7°; C2 on C3 axial; Cl7 on C6 equatorial	0.004
3	O1-C2-C3-C4 120°; C2 on C3 axial; Cl7 on C6 equatorial	0.115
4	O1-C2-C3-C4 -127°	0.235
5	O1-C2-C3-C4 -6°	0.261

C#Cc1nnn(CCO)c1C(=O)[C@@H](OC)Sc1snnc1F

conformer	shape	relative energy (eV)
1	N5-N6-C7-C8 83°; N6-C7-C8-O9 54°; C7-C8-O9-H28 46°; N6-C10-C11-O12 22°; C10-C11-C13-O14 52°; hydrogen bond O9-H···O12 2.07 Å	0.000
2	N5-N6-C7-C8 -95°; N6-C7-C8-O9 -61°; C7-C8-O9-H28 -56°; N6-C10-C11-O12 10°; C10-C11-C13-O14 61°	0.014
3	N5-N6-C7-C8 -81°; N6-C7-C8-O9 -62°; C7-C8-O9-H28 169°; N6-C10-C11-O12 14°; C10-C11-C13-O14 153°	0.029
4	N5-N6-C7-C8 105°; N6-C7-C8-O9 -67°; C7-C8-O9-H28 73°; N6-C10-C11-O12 -24°; C10-C11-C13-O14 165°	0.094
5	N5-N6-C7-C8 95°; N6-C7-C8-O9 59°; C7-C8-O9-H28 66°; N6-C10-C11-O12 -20°; C10-C11-C13-O14 174°	0.095

COP(=O)(OC)O[C@@H]1CCC[C@@H]1C(N)=O

conformer	shape	relative energy (eV)
1	C1-O2-P3-O4 -42°; O2-P3-O5-C6 -173°; O2-P3-O7-C8 71°; P3-O7-C8-C9 -169°; C11-C12-C13-N14 152°; hydrogen bond N14-H···O4 2.00 Å	0.000
2	C1-O2-P3-O4 -46°; O2-P3-O5-C6 -175°; O2-P3-O7-C8 88°; P3-O7-C8-C9 -120°; C11-C12-C13-N14 -162°; hydrogen bond N14-H···O4 2.05 Å	0.032
3	C1-O2-P3-O4 -171°; O2-P3-O5-C6 -180°; O2-P3-O7-C8 -118°; P3-O7-C8-C9 -144°; C11-C12-C13-N14 175°	0.076
4	C1-O2-P3-O4 47°; O2-P3-O5-C6 141°; O2-P3-O7-C8 168°; P3-O7-C8-C9 -168°; C11-C12-C13-N14 154°; hydrogen bond N14-H···O4 1.98 Å	0.079
5	C1-O2-P3-O4 43°; O2-P3-O5-C6 172°; O2-P3-O7-C8 -87°; P3-O7-C8-C9 -150°; C11-C12-C13-N14 157°	0.092

CC(=O)Nc1cnnn1C(=O)Nc1c[nH]nc1CN

conformer	shape	relative energy (eV)
1	C1-C2-N4-C5 179°; C2-N4-C5-C6 1°; N8-N9-C10-O11 -179°; N9-C10-N12-C13 -178°; C10-N12-C13-C14 6°; hydrogen bond N4-H···O11 1.97 Å; hydrogen bond N12-H···N19 2.14 Å	0.000
2	C1-C2-N4-C5 -1°; C2-N4-C5-C6 2°; N8-N9-C10-O11 180°; N9-C10-N12-C13 -179°; C10-N12-C13-C14 6°; hydrogen bond N4-H···O11 1.94 Å; hydrogen bond N12-H···N19 2.15 Å	0.177
3	C1-C2-N4-C5 177°; C2-N4-C5-C6 1°; N8-N9-C10-O11 180°; N9-C10-N12-C13 -179°; C10-N12-C13-C14 -1°; hydrogen bond N4-H···O11 1.99 Å	0.182
4	C1-C2-N4-C5 179°; C2-N4-C5-C6 0°; N8-N9-C10-O11 -179°; N9-C10-N12-C13 180°; C10-N12-C13-C14 0°; hydrogen bond N4-H···O11 1.99 Å	0.185

NC[C@@H](CO)CC1CC1

conformer	shape	relative energy (eV)
1	H10-N1-C2-C3 -74°; N1-C2-C3-C4 -63°; C2-C3-C4-O5 71°; C3-C4-O5-H17 -48°; C2-C3-C6-C7 171°; hydrogen bond O5-H···N1 2.01 Å	0.000
2	H10-N1-C2-C3 -73°; N1-C2-C3-C4 -65°; C2-C3-C4-O5 69°; C3-C4-O5-H17 -45°; C2-C3-C6-C7 59°; hydrogen bond O5-H···N1 2.00 Å	0.033
3	H10-N1-C2-C3 179°; N1-C2-C3-C4 45°; C2-C3-C4-O5 40°; C3-C4-O5-H17 -69°; C2-C3-C6-C7 -63°; hydrogen bond O5-H···N1 2.23 Å	0.121
4	H10-N1-C2-C3 -165°; N1-C2-C3-C4 -58°; C2-C3-C4-O5 -51°; C3-C4-O5-H17 -63°; C2-C3-C6-C7 62°	0.136
5	H10-N1-C2-C3 -80°; N1-C2-C3-C4 52°; C2-C3-C4-O5 58°; C3-C4-O5-H17 176°; C2-C3-C6-C7 174°	0.137

Cc1ccc(/C=C\C=C/C2CC2)cc1

conformer	shape	relative energy (eV)
1	C4-C5-C6-C7 143°; C6-C7-C8-C9 171°; C8-C9-C10-C11 143°	0.000
2	C4-C5-C6-C7 39°; C6-C7-C8-C9 49°; C8-C9-C10-C11 158°	0.078
3	C4-C5-C6-C7 -35°; C6-C7-C8-C9 -50°; C8-C9-C10-C11 133°	0.078
4	C4-C5-C6-C7 41°; C6-C7-C8-C9 47°; C8-C9-C10-C11 51°	0.178